Calculated conformers (gas phase, atoms numbered as in the SMILES, hydrogens last, ±0.4 kJ/mol):

**C1=C[C@@H]([C@@H]2CO2)OOC1**

conformer: shape; relative energy (kJ/mol)
- 1: C2-C3-C4-C5 28°; 0.0
- 2: C2-C3-C4-C5 -85°; 1.4
- 3: C2-C3-C4-C5 28°; 2.1
- 4: C2-C3-C4-C5 -88°; 3.3
- 5: C2-C3-C4-C5 131°; 7.1

**N#CNC(=O)NCCO**

conformer: shape | relative energy (kJ/mol)
- 1: C2-N3-C4-O5 -179°; N3-C4-N6-C7 -174°; C4-N6-C7-C8 -65°; N6-C7-C8-O9 87°; C7-C8-O9-H16 -49°; hydrogen bond O9-H···O5 1.90 Å | 0.0
- 2: C2-N3-C4-O5 180°; N3-C4-N6-C7 -178°; C4-N6-C7-C8 -85°; N6-C7-C8-O9 -63°; C7-C8-O9-H16 74° | 2.9
- 3: C2-N3-C4-O5 178°; N3-C4-N6-C7 177°; C4-N6-C7-C8 150°; N6-C7-C8-O9 55°; C7-C8-O9-H16 75° | 3.3
- 4: C2-N3-C4-O5 -179°; N3-C4-N6-C7 179°; C4-N6-C7-C8 -82°; N6-C7-C8-O9 179°; C7-C8-O9-H16 -75° | 6.4

**CC(C)[C@@H](Cl)Cc1ccc(C(F)(F)F)cc1**

- 1: C1-C2-C4-Cl5 64°; C2-C4-C6-C7 61°; C4-C6-C7-C8 71°; C9-C10-C11-F12 -152° | 0.0
- 2: C1-C2-C4-Cl5 -65°; C2-C4-C6-C7 167°; C4-C6-C7-C8 98°; C9-C10-C11-F12 151° | 1.2
- 3: C1-C2-C4-Cl5 -70°; C2-C4-C6-C7 168°; C4-C6-C7-C8 99°; C9-C10-C11-F12 -149° | 2.7
- 4: C1-C2-C4-Cl5 175°; C2-C4-C6-C7 -58°; C4-C6-C7-C8 94°; C9-C10-C11-F12 154° | 5.4
- 5: C1-C2-C4-Cl5 -74°; C2-C4-C6-C7 66°; C4-C6-C7-C8 64°; C9-C10-C11-F12 -153° | 7.4

**N#Cc1ccc([C@@H]2N[C@H]2C(F)F)cc1**

- 1: C5-C6-C7-N8 -174°; N8-C9-C10-F11 35° | 0.0
- 2: C5-C6-C7-N8 123°; N8-C9-C10-F11 -89° | 7.9
- 3: C5-C6-C7-N8 127°; N8-C9-C10-F11 50° | 11.1
- 4: C5-C6-C7-N8 123°; N8-C9-C10-F11 42° | 16.7

**C=C(C)NC(=O)Nc1ccc([N+](=O)[O-])cc1**

- 1: C1-C2-N4-C5 29°; C2-N4-C5-O6 -171°; N4-C5-N7-C8 179°; C5-N7-C8-C9 -172°; C10-C11-N12-O13 1° | 0.0
- 2: C1-C2-N4-C5 0°; C2-N4-C5-O6 2°; N4-C5-N7-C8 180°; C5-N7-C8-C9 -174°; C10-C11-N12-O13 -180° | 4.8
- 3: C1-C2-N4-C5 -153°; C2-N4-C5-O6 -1°; N4-C5-N7-C8 -175°; C5-N7-C8-C9 1°; C10-C11-N12-O13 -1° | 6.4
- 4: C1-C2-N4-C5 -5°; C2-N4-C5-O6 -3°; N4-C5-N7-C8 -10°; C5-N7-C8-C9 144°; C10-C11-N12-O13 0° | 9.9
- 5: C1-C2-N4-C5 -157°; C2-N4-C5-O6 3°; N4-C5-N7-C8 12°; C5-N7-C8-C9 33°; C10-C11-N12-O13 -2° | 10.9

**C1=C[C@@H]2C(=C1)C=C[C@H]2[C@@H]1CO1**

conformer: shape; relative energy (kJ/mol)
- 1: C7-C8-C9-C10 144°; 0.0
- 2: C7-C8-C9-C10 -97°; 0.5
- 3: C7-C8-C9-C10 27°; 0.7